# Calculated electron affinities of radicals (isolated molecules, 298.15 K, ±0.5 kcal/mol)

radical	anion	electron affinity (kcal/mol)
C1OCC2C[N]CC2S1	C1OCC2C[N-]CC2S1	22.4
O=[N+]([O-])C1C[N]CCCNC1	O=[N+]([O-])C1C[N-]CCCNC1	36.2
C=COCC=C[S]	C=COCC=C[S-]	57.1
Cc1ccc2c(c1)[N]C=C2Cl	Cc1ccc2c(Cl)c[n-]c2c1	58.9
C=CCOC(=O)[C](O)F	C=CCOC(=O)[C-](O)F	32.4
C=CCOC(=O)C([O])F	C=CCOC(=O)C([O-])F	74.7
CSC[N]C(=O)OCC(C)(C)C	CSC[N-]C(=O)OCC(C)(C)C	68.9
CN(CF)C(=O)[CH]C#N	CN(CF)C(=O)[CH-]C#N	67.0